**Enthalpies of isomers of C11H22N2O6S, calculated (isolated molecules, 298.15 K, ±0.013 eV)**

isomer,ΔH relative to the lowest isomer listed (eV)
C[C@H]([C@H]1CC[C@@H](OCCCO)C[C@@H]1[N+](=O)[O-])S(N)(=O)=O,0.000
C[C@H]([C@H]1CC[C@H](OCCCO)C[C@@H]1[N+](=O)[O-])S(N)(=O)=O,0.077
C[C@H]([C@@H]1CC[C@H](OCCCO)C[C@@H]1[N+](=O)[O-])S(N)(=O)=O,0.245
C[C@H]([C@@H]1CC[C@H](OCCCO)C[C@H]1[N+](=O)[O-])S(N)(=O)=O,0.264